## Isomers (computed, gas phase, 298.15 K)

### C6H6BrF3O2 (±0.2 kcal/mol)

isomer	relative enthalpy (kcal/mol)
C=C[C@@H](Br)O/C=C\OC(F)(F)F	0.0
C=C[C@@H](Br)O/C=C/OC(F)(F)F	1.3

### C9H13NO2 (±0.5 kcal/mol)

isomer	relative enthalpy (kcal/mol)
C[C@@H]1CC[C@H](C(=O)O)[C@@H](C#N)C1	0.0
N#C[C@@H]1CCCCC[C@H]1C(=O)O	8.5
CCO[C@@](C)(O)c1ccccn1	20.1
CCc1cc([C@@H](O)CO)ccn1	22.7
CCOc1cc(C)nc(CO)c1	23.0
OCCc1ccc(CCO)nc1	24.0
COc1cc(CO)ccc1CN	33.9
OCC[C@@H]1CCc2ccoc2N1	36.2
COc1cccc(CN)c1OC	44.5
COC(=O)C#CC1CCNCC1	60.3
CCc1ccc(OCNO)cc1	62.0
C#CN1C[C@@H]2C[C@H](CO)O[C@@H]2C1	77.4

### C12H16O (±0.2 kcal/mol)

isomer	relative enthalpy (kcal/mol)
CC/C(C)=C/c1ccc(OC)cc1	0.0
CC/C(C)=C\c1ccc(OC)cc1	0.1

### C14H18O2 (±0.3 kcal/mol)

isomer	relative enthalpy (kcal/mol)
CC(C)[C@@H]1C(=O)OC[C@H]1Cc1ccccc1	0.0
CC(C)[C@@H]1C(=O)OC[C@@H]1Cc1ccccc1	1.1

### C10H12N4O5S (±0.3 kcal/mol)

isomer	relative enthalpy (kcal/mol)
CO[C@@H]1CS[C@@H]2O[C@]12C(=O)Cc1nncn1C[N+](=O)[O-]	0.0
CO[C@@H]1CS[C@H]2O[C@]21C(=O)Cc1nncn1C[N+](=O)[O-]	0.0

### C10H8OS (±0.5 kcal/mol)

isomer	relative enthalpy (kcal/mol)
C=Cc1cc2ccc(S)cc2o1	0.0
Sc1cocc1-c1ccccc1	0.5
C#CC(=S)COc1ccccc1	50.3